# Geometry, calculated (gas phase, Å, at the energy minimum)

## COC(=O)N1CS[C@](Br)(C#N)C[C@H]1[Si](C)(C)C, C10H17BrN2O2SSi

34
COC(=O)N1CS[C@](Br)(C#N)C[C@H]1[Si](C)(C)C C10H17BrN2O2SSi
C 3.6575 -1.0980 -0.2098
O 2.2801 -0.7171 -0.1166
C 2.0782 0.6068 -0.1962
O 2.9482 1.4206 -0.4065
N 0.7506 0.9199 -0.0480
C 0.4265 2.3065 0.0887
S 0.4744 2.8641 1.8386
C -0.2213 1.3502 2.5719
Br -1.3089 1.8762 4.1147
C 0.8456 0.4925 3.0851
N 1.6893 -0.2220 3.4284
C -1.0882 0.5838 1.5720
C -0.2539 -0.0440 0.4470
Si -1.3143 -0.7203 -0.9805
C -2.1578 0.7022 -1.8500
C -0.1907 -1.6164 -2.1633
C -2.5829 -1.8799 -0.2504
H 4.2225 -0.6569 0.6062
H 3.6598 -2.1792 -0.1356
H 4.0759 -0.7743 -1.1586
H -0.5643 2.4948 -0.3154
H 1.1653 2.9109 -0.4282
H -1.6105 -0.2128 2.1013
H -1.8411 1.2820 1.2026
H 0.2990 -0.8807 0.8761
H -2.7919 0.3241 -2.6535
H -2.7949 1.2802 -1.1784
H -1.4299 1.3792 -2.2997
H 0.5780 -0.9488 -2.5540
H -0.7582 -2.0086 -3.0088
H 0.3120 -2.4509 -1.6740
H -2.1059 -2.6742 0.3262
H -3.1700 -2.3524 -1.0394
H -3.2782 -1.3574 0.4082

Rotational constants (GHz): 0.408, 0.230, 0.186

## COC(=O)N1CS[C@](Br)(C#N)C[C@@H]1[Si](C)(C)C, C10H17BrN2O2SSi

34
COC(=O)N1CS[C@](Br)(C#N)C[C@@H]1[Si](C)(C)C C10H17BrN2O2SSi
C -2.2304 3.3160 -1.0123
O -0.9944 2.6420 -1.2761
C -0.7694 1.5864 -0.4792
O -1.5296 1.2253 0.3929
N 0.4333 0.9895 -0.7436
C 1.0599 1.1854 -2.0245
S 0.3427 0.1199 -3.3165
C 0.5959 -1.4500 -2.4584
Br 2.5074 -1.9763 -2.4494
C -0.0991 -2.4739 -3.2290
N -0.6887 -3.2792 -3.8142
C 0.0856 -1.4325 -1.0073
C 0.6985 -0.3250 -0.1504
Si 0.3242 -0.5740 1.7121
C -1.3329 -1.3562 2.0464
C 1.6373 -1.8161 2.2128
C 0.6158 1.0045 2.6573
H -2.2434 3.6961 0.0052
H -3.0665 2.6372 -1.1545
H -2.2705 4.1296 -1.7269
H 0.9326 2.2021 -2.3776
H 2.1195 0.9524 -1.9381
H -0.9991 -1.3070 -1.0484
H 0.2963 -2.4103 -0.5709
H 1.7874 -0.4362 -0.1913
H -1.4069 -1.6002 3.1082
H -1.4453 -2.2922 1.4958
H -2.1541 -0.6958 1.7816
H 2.6420 -1.4030 2.1076
H 1.5076 -2.1107 3.2556
H 1.5894 -2.7257 1.6107
H 1.5452 1.4803 2.3392
H 0.7083 0.7852 3.7224
H -0.1988 1.7125 2.5207

Rotational constants (GHz): 0.396, 0.248, 0.191

## C#Cc1conc1C(=O)N[C@]12CC[C@H](C(=O)OC)CC[C@@]1(SC)C2, C17H20N2O4S

44
C#Cc1conc1C(=O)N[C@]12CC[C@H](C(=O)OC)CC[C@@]1(SC)C2 C17H20N2O4S
C 3.6336 -4.6882 -3.0077
C 2.8372 -3.8427 -3.3283
C 1.9050 -2.8587 -3.7428
C 1.3885 -2.6808 -4.9881
O 0.5395 -1.6453 -5.0082
N 0.4753 -1.1013 -3.7393
C 1.2790 -1.8146 -2.9934
C 1.4639 -1.4908 -1.5461
O 2.1813 -2.1740 -0.8388
N 0.7727 -0.4076 -1.1258
C 0.9252 0.0837 0.2133
C 0.2384 -0.7800 1.2471
C -1.2772 -0.5868 1.2655
C -1.7345 0.6066 2.1212
C -3.2448 0.5895 2.1697
O -3.9756 1.2901 1.5166
O -3.6955 -0.3476 3.0238
C -5.1213 -0.4679 3.0700
C -1.2510 1.9781 1.6545
C 0.2690 2.1318 1.6574
C 0.9268 1.5847 0.4051
S 0.6973 2.6030 -1.0458
C 2.0435 3.7738 -0.8051
C 2.2101 0.7939 0.5307
H 4.3340 -5.4249 -2.7022
H 1.5340 -3.1998 -5.9182
H 0.3166 0.1582 -1.8248
H 0.6530 -0.5788 2.2362
H 0.4865 -1.8156 1.0156
H -1.6444 -0.4644 0.2422
H -1.7490 -1.4845 1.6660
H -1.3815 0.4270 3.1410
H -5.3250 -1.2519 3.7900
H -5.5696 0.4704 3.3852
H -5.5096 -0.7342 2.0903
H -1.6905 2.7298 2.3120
H -1.6414 2.1870 0.6570
H 0.5272 3.1897 1.7353
H 0.6952 1.6495 2.5407
H 1.9109 4.3338 0.1179
H 2.0139 4.4632 -1.6453
H 3.0011 3.2586 -0.7941
H 2.6236 0.6723 1.5224
H 2.9286 0.8653 -0.2726

Rotational constants (GHz): 0.309, 0.121, 0.105